Calculated isomers (gas phase, 298.15 K)

C12H20N8O3S (±0.3 kcal/mol)

isomer: relative enthalpy (kcal/mol)
NC(=O)[C@H]1C[C@@H]2[C@H](S(N)(=O)=O)CCC[C@@]2(/N=C/n2ncnn2)CN1: 0.0
NC(=O)[C@H]1C[C@H]2[C@H](S(N)(=O)=O)CCC[C@@]2(/N=C/n2ncnn2)CN1: 2.8
NC(=O)[C@H]1C[C@@H]2[C@H](S(N)(=O)=O)CCC[C@]2(/N=C\n2ncnn2)CN1: 4.1
NC(=O)[C@H]1C[C@H]2[C@@H](S(N)(=O)=O)CCC[C@]2(/N=C\n2ncnn2)CN1: 13.7

C6H13N5O (±0.2 kcal/mol)

N#C[C@]1(NN)CCN[C@@H](NO)C1: 0.0
N#C[C@]1(NN)CCN[C@H](NO)C1: 1.4

C6H10O5S2 (±0.6 kcal/mol)

COC(=O)CC(=O)SCS(C)(=O)=O: 0.0
C[S@](=O)C(=O)CCC(=O)S(C)(=O)=O: 33.7

C6H12N2O2 (±0.2 kcal/mol)

NC[C@H]1CO[C@H](C(N)=O)C1: 0.0
NC[C@H]1CO[C@@H](C(N)=O)C1: 0.5

C13H13ClN2 (±0.7 kcal/mol)

N[C@H](Cc1ccc(Cl)cc1)c1ccncc1: 0.0
CN(C)c1cccnc1-c1ccc(Cl)cc1: 9.9
C=C[C@H](N/C=C/CC#N)c1ccc(Cl)cc1: 33.0

C7H17BN2O2 (±0.2 kcal/mol)

CN[C@]1(B(O)O)NCCC[C@@H]1C: 0.0
CN[C@]1(B(O)O)NCCC[C@H]1C: 0.3